**Proton affinities of NC(=O)c1c[nH]nn1 (computed, isolated molecules, 298.15 K, machine-learned potential, ±0.5 kcal/mol)**

ion formed: atom | proton affinity (kcal/mol)
NC(=O)c1c[nH]n[nH+]1: N | 208.9
NC(=[OH+])c1c[nH]nn1: O | 208.0
NC(=O)c1c[nH][nH+]n1: N | 196.6